**Conformers (calculated, isolated molecules, atoms numbered as in the SMILES, hydrogens last, ±0.4 kJ/mol)**

C#Cc1cnccc1C(C)(C)C

conformer,shape,relative energy (kJ/mol)
1,C7-C8-C9-C10 0°,0.0
2,C7-C8-C9-C10 180°,13.0

CS[C@H](Br)Cc1ccc([N+](=O)[O-])cc1

conformer,shape,relative energy (kJ/mol)
1,C1-S2-C3-Br4 -64°; S2-C3-C5-C6 -172°; C3-C5-C6-C7 -104°; C8-C9-N10-O11 179°,0.0
2,C1-S2-C3-Br4 -65°; S2-C3-C5-C6 -66°; C3-C5-C6-C7 104°; C8-C9-N10-O11 179°,0.9
3,C1-S2-C3-Br4 -66°; S2-C3-C5-C6 -69°; C3-C5-C6-C7 -78°; C8-C9-N10-O11 0°,0.9
4,C1-S2-C3-Br4 -68°; S2-C3-C5-C6 58°; C3-C5-C6-C7 -87°; C8-C9-N10-O11 -179°,1.3
5,C1-S2-C3-Br4 65°; S2-C3-C5-C6 -60°; C3-C5-C6-C7 108°; C8-C9-N10-O11 1°,3.5

O=C(CCl)OCCl

conformer,shape,relative energy (kJ/mol)
1,O1-C2-C3-Cl4 -121°; O1-C2-O5-C6 -1°; C2-O5-C6-Cl7 -85°,0.0
2,O1-C2-C3-Cl4 1°; O1-C2-O5-C6 1°; C2-O5-C6-Cl7 179°,6.0
3,O1-C2-C3-Cl4 -106°; O1-C2-O5-C6 2°; C2-O5-C6-Cl7 -178°,7.4
4,O1-C2-C3-Cl4 105°; O1-C2-O5-C6 172°; C2-O5-C6-Cl7 -77°,23.1
5,O1-C2-C3-Cl4 -3°; O1-C2-O5-C6 174°; C2-O5-C6-Cl7 -78°,30.6

CN(C)CC(C)(C)C(F)(F)F

conformer,shape,relative energy (kJ/mol)
1,C1-N2-C4-C5 -110°; N2-C4-C5-C6 -63°; C4-C5-C8-F9 -60°,0.0
2,C1-N2-C4-C5 111°; N2-C4-C5-C6 174°; C4-C5-C8-F9 67°,5.1
3,C1-N2-C4-C5 -154°; N2-C4-C5-C6 20°; C4-C5-C8-F9 -58°,12.7
4,C1-N2-C4-C5 79°; N2-C4-C5-C6 -46°; C4-C5-C8-F9 -177°,17.4
5,C1-N2-C4-C5 -70°; N2-C4-C5-C6 -158°; C4-C5-C8-F9 174°,21.2

O=C(Nc1ccccc1)Nc1ccncn1

conformer,shape,relative energy (kJ/mol)
1,O1-C2-N3-C4 0°; C2-N3-C4-C5 0°; O1-C2-N10-C11 -180°; C2-N10-C11-C12 180°; hydrogen bond N3-H···N16 1.88 Å,0.0
2,O1-C2-N3-C4 179°; C2-N3-C4-C5 57°; O1-C2-N10-C11 2°; C2-N10-C11-C12 4°,14.0
3,O1-C2-N3-C4 1°; C2-N3-C4-C5 3°; O1-C2-N10-C11 1°; C2-N10-C11-C12 3°,14.7
4,O1-C2-N3-C4 -4°; C2-N3-C4-C5 -14°; O1-C2-N10-C11 160°; C2-N10-C11-C12 -17°,27.9

CC(=O)Oc1cccnc1Cl

conformer,shape,relative energy (kJ/mol)
1,C1-C2-O4-C5 -174°; C2-O4-C5-C6 -104°,0.0
2,C1-C2-O4-C5 -5°; C2-O4-C5-C6 104°,18.3